## Geometry (calculated, gas phase, Å, at the energy minimum)

48
C16H28N2SSi
C 1.42 1.10 2.43
H 2.15 1.34 3.21
C 0.44 -1.88 0.96
C -0.65 3.72 -1.90
C -3.22 -4.03 1.69
H -1.61 1.17 -3.46
C 2.22 -0.26 -0.99
H -1.02 -1.97 3.25
C -2.19 1.68 -0.33
H -1.60 3.91 -2.41
C -2.65 -3.25 2.69
H -2.13 2.18 0.63
C 0.10 -0.52 0.35
S 2.95 2.19 -2.06
Si -0.64 1.94 -1.34
H 1.53 3.63 -0.82
H 1.08 -2.45 0.28
C -0.73 0.88 -2.88
H 1.61 -0.48 -1.87
H 2.64 -0.24 1.48
H -3.14 -3.18 3.66
H 0.89 2.01 2.17
H -0.81 -0.18 -2.68
C -1.46 -2.57 2.46
N 0.82 1.70 -0.39
H 0.15 3.95 -2.60
C 1.91 2.63 -0.63
H 2.59 -1.22 -0.60
H -3.01 -4.73 -0.33
H 2.56 2.66 0.25
H -4.14 -4.56 1.87
H -3.03 2.12 -0.88
H 3.98 0.07 -2.19
H -0.90 -3.52 -0.74
C 3.42 0.58 -1.40
H 0.15 1.05 -3.51
H -0.45 -0.68 -0.58
H 0.69 0.40 2.85
H -2.43 0.63 -0.16
C -2.58 -4.13 0.45
C -1.39 -3.44 0.23
C 1.31 0.39 0.07
H -0.59 4.42 -1.06
N 2.13 0.61 1.26
H 4.09 0.73 -0.55
H -0.57 0.01 1.02
H 0.99 -1.74 1.89
C -0.82 -2.66 1.23
SMILES: CN[C@]1(CCc2ccccc2)CCSCN1[Si](C)(C)C

23
C9H13N
H 2.31 -1.58 1.41
C 0.20 -0.59 0.22
H 0.39 0.23 -2.45
C -1.22 -0.39 -0.25
H -1.55 -1.33 -0.69
H 2.89 -1.22 -0.23
C -0.67 0.48 -2.58
C 0.24 0.00 3.67
H -2.44 2.01 -0.01
C 0.76 0.52 1.10
H 1.84 0.62 0.95
H -0.75 1.35 -3.23
H 2.47 -2.87 0.21
H -2.03 2.66 -1.69
H 0.02 -0.21 4.68
C -1.33 0.73 -1.25
H -1.84 -0.17 0.62
N 0.83 -1.64 -0.13
C 2.19 -1.83 0.35
H 0.30 1.46 0.81
H -1.13 -0.37 -3.08
C 0.49 0.25 2.51
C -1.96 1.86 -0.97
SMILES: C#CC/C(CC(=C)C)=N\C

28
C9H14N2O2S
H -0.60 3.06 -1.04
C -0.40 0.97 -0.72
H 0.89 -2.15 1.07
H -2.91 1.19 -1.78
H 0.30 -2.62 -2.30
C 0.55 -1.26 0.57
H -2.85 2.21 -0.34
H -0.68 2.07 -2.50
H 0.31 2.09 0.98
H 0.06 -3.45 -0.77
O 1.36 -1.12 3.40
C 0.22 1.12 0.52
C 3.21 0.31 2.27
S 1.51 0.13 2.72
H 3.76 0.39 3.20
H -2.26 -2.96 -0.93
C -0.30 -2.63 -1.39
C -0.09 -1.32 -0.67
O 1.09 1.36 3.32
C -0.99 2.14 -1.46
C -2.52 2.12 -1.37
H -2.94 2.95 -1.94
H 3.33 1.21 1.67
H -2.03 -2.11 -2.30
C 0.70 -0.01 1.15
N -0.55 -0.23 -1.30
H 3.52 -0.57 1.71
N -1.68 -2.90 -1.76
SMILES: CCc1cc(S(C)(=O)=O)cc(CN)n1

18
C6H10N2
H 1.15 -1.36 -1.61
H 0.53 1.97 -1.84
C -1.11 -2.14 0.83
C 1.08 1.14 -1.39
H 0.67 1.65 1.53
H -0.91 1.36 2.25
C -0.14 -2.17 -0.21
C -0.17 0.96 1.56
H 1.65 0.64 -2.17
H -1.65 0.12 0.24
H 1.78 1.55 -0.66
C -0.78 0.77 0.18
H 0.20 -3.15 -0.50
H -1.12 1.72 -0.22
N -1.88 -2.15 1.69
C 0.40 -1.11 -0.87
N 0.15 0.21 -0.79
H 0.18 0.01 1.96
SMILES: CCN(C)/C=C\C#N

22
C8H9F3N2
H 1.90 -1.83 1.24
C -1.06 0.61 1.14
H 0.56 -1.62 -3.12
C 1.43 0.04 -2.31
C -0.20 0.54 0.05
C -0.87 -0.17 2.27
F -1.76 2.84 1.41
C -2.18 1.60 1.09
C 0.21 -1.05 2.28
F -2.73 1.68 -0.13
H -0.39 1.17 -0.81
H 2.33 -0.05 -2.92
C 1.07 -1.14 1.21
H 2.35 -1.25 -0.96
F -3.16 1.30 1.95
H -0.51 -0.58 -2.46
H 0.37 -1.68 3.15
N 0.35 -0.64 -2.99
H 1.19 1.10 -2.26
N 1.79 -0.42 -0.98
H -1.55 -0.11 3.10
C 0.88 -0.34 0.07
SMILES: NCNc1cccc(C(F)(F)F)c1

8
C3HF2NO
F -1.43 -0.90 1.86
O -0.91 -0.77 -0.30
N 0.32 0.41 1.14
C 0.77 0.60 -0.14
C 0.05 -0.10 -1.04
H 0.05 -0.24 -2.10
F 1.79 1.40 -0.37
C -0.65 -0.40 0.95
SMILES: Fc1coc(F)n1